Computed electron affinities of radicals (gas phase, 298.15 K, machine-learned potential, ±0.6 kcal/mol)

radical	anion	electron affinity (kcal/mol)
COc1cccc(S(=O)(=O)[N]CCO)c1	COc1cccc(S(=O)(=O)[N-]CCO)c1	79.1